Calculated positions (Å), relaxed molecules. Atoms in the order of the SMILES, hydrogens last

# CC(C)(C)[C@H](C=O)c1ccccc1

C1: at (2.192, 1.472, -1.308)
C2: at (1.304, 0.368, -0.731)
C3: at (0.906, -0.574, -1.868)
C4: at (2.086, -0.428, 0.314)
C5: at (0.018, 1.010, -0.153)
C6: at (0.210, 2.064, 0.918)
O7: at (1.236, 2.330, 1.495)
C8: at (-1.012, 0.030, 0.375)
C9: at (-2.099, -0.350, -0.413)
C10: at (-3.039, -1.258, 0.060)
C11: at (-2.911, -1.794, 1.337)
C12: at (-1.840, -1.409, 2.137)
C13: at (-0.901, -0.503, 1.661)
H14: at (1.647, 2.054, -2.054)
H15: at (2.548, 2.145, -0.533)
H16: at (3.058, 1.027, -1.801)
H17: at (1.801, -0.994, -2.327)
H18: at (0.289, -1.397, -1.511)
H19: at (0.350, -0.041, -2.643)
H20: at (2.984, -0.839, -0.150)
H21: at (2.389, 0.201, 1.148)
H22: at (1.500, -1.264, 0.695)
H23: at (-0.465, 1.547, -0.981)
H24: at (-0.724, 2.599, 1.173)
H25: at (-2.203, 0.064, -1.407)
H26: at (-3.872, -1.545, -0.567)
H27: at (-3.642, -2.497, 1.709)
H28: at (-1.738, -1.813, 3.135)
H29: at (-0.074, -0.208, 2.294)

Bonds of each atom but hydrogen, with their lengths:
C1: C2 1.530, H14 1.092, H15 1.086, H16 1.091
C2: C1 1.530, C3 1.529, C4 1.529, C5 1.549
C3: C2 1.529, H17 1.090, H18 1.089, H19 1.093
C4: C2 1.529, H20 1.091, H21 1.088, H22 1.090
C5: C2 1.549, C6 1.515, C8 1.517, H23 1.099
C6: C5 1.515, O7 1.207, H24 1.106
O7: C6 1.207
C8: C5 1.517, C9 1.395, C13 1.396
C9: C8 1.395, C10 1.390, H25 1.082
C10: C9 1.390, C11 1.391, H26 1.081
C11: C10 1.391, C12 1.391, H27 1.080
C12: C11 1.391, C13 1.389, H28 1.081
C13: C8 1.396, C12 1.389, H29 1.082

Angles: C1–C2–C3 108°, C1–C2–C4 110°, C1–C2–C5 109°, C3–C2–C4 109°, C3–C2–C5 108°, C4–C2–C5 113°, C2–C5–C6 117°, C2–C5–C8 115°, C6–C5–C8 107°, C5–C6–O7 127°, C5–C8–C9 121°, C5–C8–C13 121°, C9–C8–C13 119°, C8–C9–C10 121°, C9–C10–C11 120°, C10–C11–C12 119°, C11–C12–C13 120°, C8–C13–C12 121°

# Fc1ccc([C@H]2CC[C@H]2C2CCC2)cc1

F1: at (-0.768, -2.496, -4.182)
C2: at (-0.937, -1.685, -3.123)
C3: at (-1.294, -2.234, -1.908)
C4: at (-1.462, -1.385, -0.816)
C5: at (-1.279, -0.009, -0.933)
C6: at (-1.364, 0.925, 0.236)
C7: at (-1.985, 0.505, 1.585)
C8: at (-0.911, 1.357, 2.295)
C9: at (-0.053, 1.282, 1.010)
C10: at (0.969, 0.175, 1.051)
C11: at (1.880, -0.076, -0.175)
C12: at (3.039, -0.362, 0.805)
C13: at (2.250, 0.405, 1.888)
C14: at (-0.933, 0.504, -2.187)
C15: at (-0.755, -0.323, -3.288)
H16: at (-1.436, -3.301, -1.823)
H17: at (-1.742, -1.815, 0.135)
H18: at (-1.830, 1.857, -0.088)
H19: at (-1.841, -0.553, 1.793)
H20: at (-3.031, 0.753, 1.749)
H21: at (-0.467, 0.954, 3.204)
H22: at (-1.265, 2.369, 2.489)
H23: at (0.434, 2.209, 0.697)
H24: at (0.503, -0.768, 1.353)
H25: at (2.046, 0.853, -0.723)
H26: at (1.589, -0.855, -0.877)
H27: at (4.030, 0.002, 0.545)
H28: at (3.102, -1.424, 1.041)
H29: at (2.275, 0.030, 2.910)
H30: at (2.514, 1.463, 1.890)
H31: at (-0.792, 1.571, -2.300)
H32: at (-0.486, 0.069, -4.258)

Bonds of each atom but hydrogen, with their lengths:
F1: C2 1.345
C2: F1 1.345, C3 1.380, C15 1.384
C3: C2 1.380, C4 1.393, H16 1.080
C4: C3 1.393, C5 1.393, H17 1.081
C5: C4 1.393, C6 1.499, C14 1.398
C6: C5 1.499, C7 1.543, C9 1.564, H18 1.091
C7: C6 1.543, C8 1.544, H19 1.088, H20 1.087
C8: C7 1.544, C9 1.547, H21 1.089, H22 1.090
C9: C6 1.564, C8 1.547, C10 1.507, H23 1.093
C10: C9 1.507, C11 1.548, C13 1.547, H24 1.094
C11: C10 1.548, C12 1.544, H25 1.091, H26 1.088
C12: C11 1.544, C13 1.544, H27 1.087, H28 1.090
C13: C10 1.547, C12 1.544, H29 1.089, H30 1.090
C14: C5 1.398, C15 1.388, H31 1.082
C15: C2 1.384, C14 1.388, H32 1.080

Angles: F1–C2–C3 119°, F1–C2–C15 119°, C3–C2–C15 122°, C2–C3–C4 119°, C3–C4–C5 121°, C4–C5–C6 123°, C4–C5–C14 118°, C6–C5–C14 119°, C5–C6–C7 122°, C5–C6–C9 119°, C7–C6–C9 88°, C6–C7–C8 88°, C7–C8–C9 89°, C6–C9–C8 88°, C6–C9–C10 114°, C8–C9–C10 113°, C9–C10–C11 120°, C9–C10–C13 118°, C11–C10–C13 88°, C10–C11–C12 88°, C11–C12–C13 88°, C10–C13–C12 88°, C5–C14–C15 122°, C2–C15–C14 118°